# Computed effects of one substituent (isolated molecules, 298.15 K, ±0.02 eV)

## Bond dissociation enthalpy

substituent,molecule,product,bond dissociation enthalpy (eV)
bromo,C=Cc1cocc1Br,C=Cc1[c]occ1Br + [H],5.190
methyl,C=Cc1cocc1C,C=Cc1[c]occ1C + [H],5.181
amino,C=Cc1cocc1N,C=Cc1[c]occ1N + [H],5.177
cyclopropyl,C=Cc1cocc1C1CC1,C=Cc1[c]occ1C1CC1 + [H],5.178
carbamoyl,C=Cc1cocc1C(N)=O,C=Cc1[c]occ1C(N)=O + [H],5.216
dimethylamino,C=Cc1cocc1N(C)C,C=Cc1[c]occ1N(C)C + [H],5.169
tert-butyl,C=Cc1cocc1C(C)(C)C,C=Cc1[c]occ1C(C)(C)C + [H],5.178
acetamido,C=Cc1cocc1NC(C)=O,C=Cc1[c]occ1NC(C)=O + [H],5.189

substituent,molecule,product,bond dissociation enthalpy (eV)
hydroxymethyl,O=[N+]([O-])c1cnccc1CO,O=[N+]([O-])c1cnc[c]c1CO + [H],4.943
carboxy,O=C(O)c1ccncc1[N+](=O)[O-],O=C(O)c1[c]cncc1[N+](=O)[O-] + [H],4.997
dimethylamino,CN(C)c1ccncc1[N+](=O)[O-],CN(C)c1[c]cncc1[N+](=O)[O-] + [H],4.886
fluoro,O=[N+]([O-])c1cnccc1F,O=[N+]([O-])c1cnc[c]c1F + [H],5.038
acetoxy,CC(=O)Oc1ccncc1[N+](=O)[O-],CC(=O)Oc1[c]cncc1[N+](=O)[O-] + [H],5.017
bromo,O=[N+]([O-])c1cnccc1Br,O=[N+]([O-])c1cnc[c]c1Br + [H],4.979
hydroxy,O=[N+]([O-])c1cnccc1O,O=[N+]([O-])c1cnc[c]c1O + [H],5.028
methoxycarbonyl,COC(=O)c1ccncc1[N+](=O)[O-],COC(=O)c1[c]cncc1[N+](=O)[O-] + [H],5.001

## Proton affinity

substituent,molecule,product,proton affinity (eV)
bromo,O=C(NCBr)OCC1CC1,[OH+]=C(NCBr)OCC1CC1,8.880
methylthio,CSCNC(=O)OCC1CC1,CSCNC(=[OH+])OCC1CC1,9.259
carbamoyl,NC(=O)CNC(=O)OCC1CC1,NC(=O)CNC(=[OH+])OCC1CC1,9.563
ethyl,CCCNC(=O)OCC1CC1,CCCNC(=[OH+])OCC1CC1,9.195
mercapto,O=C(NCS)OCC1CC1,[OH+]=C(NCS)OCC1CC1,9.060
fluoro,O=C(NCF)OCC1CC1,[OH+]=C(NCF)OCC1CC1,8.868
acetyl,CC(=O)CNC(=O)OCC1CC1,CC(=O)CNC(=[OH+])OCC1CC1,9.349
hydroxymethyl,O=C(NCCO)OCC1CC1,OCCNC(=[OH+])OCC1CC1,9.557